Calculated geometry (gas phase, Å, at the energy minimum)

25
C10H11NO3
C 1.12 -3.11 -3.39
C -1.72 1.49 3.69
N 0.22 0.42 0.13
H -1.13 2.74 0.59
H -2.21 1.74 4.62
C 1.12 0.34 -2.14
H 1.04 -3.36 -4.44
H 0.30 -3.54 -2.82
H 2.07 -3.46 -2.98
C -0.42 -0.05 2.37
H -2.25 3.31 2.71
O 1.06 -1.68 -3.33
O -0.21 2.14 -1.33
C -1.11 2.05 1.42
H 0.10 -1.00 2.27
H 2.15 0.67 -2.02
H 0.77 0.70 -3.10
C -1.05 0.27 3.56
C 1.14 -1.16 -2.11
C 0.29 1.06 -1.07
O 1.25 -1.84 -1.11
C -0.44 0.83 1.29
C -1.74 2.37 2.62
H 0.66 -0.49 0.15
H -1.02 -0.43 4.39

Structure: COC(=O)CC(=O)Nc1ccccc1

14
C5H5ClN2O
N -1.24 -3.15 -0.48
N 1.12 1.43 0.73
Cl -0.09 -0.41 2.30
C -1.16 -0.54 -0.61
H 1.86 -0.56 1.04
O 0.10 2.41 -1.17
H -1.56 -0.21 -1.57
H 1.46 2.14 1.35
C -1.23 -1.99 -0.53
C 0.43 1.50 -0.46
H -1.80 -0.11 0.17
C 0.95 0.02 0.92
C 0.26 -0.03 -0.48
H 0.91 -0.49 -1.22

Structure: N#CC[C@H]1C(=O)N[C@H]1Cl

14
C5H5ClN2O
H 1.06 -0.80 -2.33
N -2.81 0.23 -0.55
N 0.90 -0.55 -1.37
C -0.90 0.20 1.25
C -1.98 0.21 0.27
O 0.46 -2.46 -0.05
C 0.60 -1.29 -0.25
C 0.46 -0.01 0.59
H -0.92 1.14 1.79
H -0.04 1.36 -1.14
H -1.07 -0.60 1.96
Cl 2.23 1.73 -0.73
C 0.75 0.73 -0.74
H 1.26 0.11 1.31

Structure: N#CC[C@H]1C(=O)N[C@@H]1Cl

17
C4H7FN2O3
H 0.17 1.33 2.17
O 1.01 1.34 -0.96
C 1.38 -1.27 -0.41
N -1.02 -1.56 -0.77
H -1.79 -1.97 -1.26
H -1.67 1.88 -0.01
H 1.93 -2.04 0.12
H -1.19 -0.89 -0.03
H -2.03 1.86 1.60
C 0.23 -1.92 -1.15
F 0.30 3.02 1.11
N -1.43 1.47 0.88
O 0.46 -2.73 -2.03
C -0.06 1.69 1.17
O 0.95 -0.33 0.57
C 0.73 0.92 0.13
H 2.03 -0.79 -1.14

Structure: NC(=O)COC(=O)[C@H](N)F

25
C11H10O4
H 1.11 -1.41 -0.46
C -0.34 -1.48 2.02
C -0.59 -0.22 1.46
H 1.00 0.81 -5.04
O 1.72 1.49 -3.21
C 2.16 0.30 -1.20
H -2.93 -1.65 4.19
C -2.53 0.01 2.88
C -1.69 0.52 1.90
C 1.47 -0.45 -0.09
C 0.95 1.69 -4.40
O 0.08 1.47 -0.04
H -3.38 0.58 3.21
H 2.18 -0.61 0.72
C 0.29 0.37 0.41
H 1.39 2.55 -4.89
H -0.09 1.88 -4.14
C -1.18 -1.99 3.00
H -0.98 -2.96 3.43
C 1.30 0.48 -2.46
O 3.29 0.68 -1.15
H 0.51 -2.06 1.69
H -1.86 1.49 1.46
O 0.38 -0.26 -2.71
C -2.27 -1.25 3.43

Structure: COC(=O)C(=O)CC(=O)c1ccccc1

25
C10H9NO5
C 1.21 -0.34 1.01
O 4.39 1.05 -2.35
H 3.21 -0.58 -0.88
O -4.79 -0.90 -1.14
H 1.55 1.71 0.27
O -5.18 0.02 0.79
H 1.36 -0.06 2.06
H -2.50 -1.27 -1.68
C -2.11 -0.88 -0.75
C 1.88 0.69 0.16
H 4.72 1.82 -2.83
C 2.84 0.42 -0.73
C 3.43 1.51 -1.52
H 1.34 -2.26 1.27
H -3.27 0.48 2.14
O 1.80 -1.60 0.75
O 3.13 2.68 -1.46
N -4.43 -0.43 -0.07
C -2.98 -0.39 0.21
C -2.55 0.12 1.42
C -0.75 -0.85 -0.48
H -0.04 -1.22 -1.21
C -1.18 0.13 1.68
H -0.82 0.51 2.62
C -0.28 -0.35 0.73

Structure: O=C(O)/C=C/[C@H](O)c1ccc([N+](=O)[O-])cc1